Calculated positions (bohr), relaxed molecules. Atoms in no particular order

atom x y z
C1 -0.064 3.219 -2.037
H2 1.057 2.348 1.594
H3 -2.377 0.312 -3.582
C4 -2.283 1.399 -1.832
H5 -1.837 -4.028 -0.120
N6 1.416 3.375 0.028
H7 0.561 -2.207 -1.563
O8 1.518 -0.928 3.823
H9 -3.996 2.529 -1.694
H10 2.983 -4.992 4.010
H11 2.861 4.600 -0.003
C12 0.978 -2.594 2.376
C13 -0.695 -2.323 0.077
O14 0.245 4.429 -3.968
O15 -2.225 -0.178 0.324
O16 1.857 -4.963 2.574

Bonds of each atom but hydrogen, with their lengths:
C1: C4 2.877, N6 2.545, O14 2.300
C4: C1 2.877, H3 2.062, H9 2.057, O15 2.672
N6: C1 2.545, H2 1.907, H11 1.895
O8: C12 2.272
C12: O8 2.272, C13 2.856, O16 2.535
C13: H5 2.062, H7 2.069, C12 2.856, O15 2.646
O14: C1 2.300
O15: C4 2.672, C13 2.646
O16: H10 1.825, C12 2.535

Double bonds: C1=O14, O8=C12

SMILES: NC(=O)COCC(=O)O

Atoms in the order of the SMILES: N6, C1, O14, C4, O15, C13, C12, O8, O16

---

atom x y z
S1 -1.792 -3.053 2.713
H2 -4.261 -0.597 -0.932
Cl3 4.602 3.166 6.673
H4 -0.685 3.081 5.373
C5 2.903 1.551 4.251
O6 1.545 -0.208 -2.242
C7 0.246 -2.499 -6.482
H8 3.806 -0.270 3.984
H9 3.075 2.658 2.533
H10 1.180 -4.067 -5.544
H11 -0.795 -3.146 -8.123
H12 0.020 0.078 6.713
C13 -1.234 -0.037 2.894
C14 -2.778 0.801 -1.201
H15 1.640 -1.088 -7.009
C16 0.147 1.231 5.022
H17 -3.527 2.451 -2.168
O18 -1.610 -1.408 -4.832
O19 -1.830 1.684 1.135
C20 -0.658 -0.328 -2.762

Bonds of each atom but hydrogen, with their lengths:
S1: C13 3.073
Cl3: C5 3.371
C5: Cl3 3.371, H8 2.050, H9 2.051, C16 2.880
O6: C20 2.267
C7: H10 2.052, H11 2.048, H15 2.052, O18 2.712
C13: S1 3.073, C16 2.836, O19 2.532
C14: H2 2.056, H17 2.054, O19 2.671, C20 2.865
C16: H4 2.059, C5 2.880, H12 2.051, C13 2.836
O18: C7 2.712, C20 2.521
O19: C13 2.532, C14 2.671
C20: O6 2.267, C14 2.865, O18 2.521

Double bonds: S1=C13, O6=C20

SMILES: COC(=O)COC(=S)CCCl

Atoms in the order of the SMILES: C7, O18, C20, O6, C14, O19, C13, S1, C16, C5, Cl3

---

atom x y z
C1 -1.687 -3.929 -0.243
C2 0.782 -3.151 -1.043
H3 4.254 -4.220 -2.671
C4 1.505 -0.500 -0.714
H5 1.883 -6.780 -2.324
H6 3.907 7.471 2.056
C7 0.007 1.264 0.293
C8 -3.780 -4.529 0.441
C9 0.744 3.960 0.636
H10 -7.385 -6.024 -0.345
H11 -7.332 -3.702 2.046
H12 -0.593 5.184 -0.377
H13 -6.196 -6.770 2.678
O14 3.215 4.381 -0.245
H15 3.383 0.014 -1.340
C16 -6.304 -5.295 1.247
C17 3.936 6.923 0.063
C18 2.397 -4.823 -2.074
H19 2.685 8.188 -0.990
H20 -1.876 0.760 0.924
H21 0.610 4.469 2.645
H22 5.847 7.108 -0.661

Bonds of each atom but hydrogen, with their lengths:
C1: C2 2.709, C8 2.282
C2: C1 2.709, C4 2.767, C18 2.543
C4: C2 2.767, C7 2.524, H15 2.045
C7: C4 2.524, C9 2.816, H20 2.049
C8: C1 2.282, C16 2.758
C9: C7 2.816, H12 2.077, O14 2.657, H21 2.077
O14: C9 2.657, C17 2.660
C16: C8 2.758, H10 2.058, H11 2.057, H13 2.058
C17: H6 2.067, O14 2.660, H19 2.067, H22 2.052
C18: C2 2.543, H3 2.042, H5 2.039

Double bonds: C2=C18, C4=C7
Triple bond: C1#C8

SMILES: C=C(C#CC)/C=C/COC

Atoms in the order of the SMILES: C18, C2, C1, C8, C16, C4, C7, C9, O14, C17